# Calculated electron affinities of radicals (gas phase, 298.15 K, ±0.6 kcal/mol)

{"radical": "CC#C[N]C(=O)Nc1ccncc1", "anion": "CC#C[N-]C(=O)Nc1ccncc1", "electron_affinity_kcal_per_mol": 68.8}
{"radical": "CC#CNC(=O)[N]c1ccncc1", "anion": "CC#CNC(=O)[N-]c1ccncc1", "electron_affinity_kcal_per_mol": 76.4}